Effects of one substituent (calculated, isolated molecules, 298.15 K, ±0.02 eV)

**Bond dissociation enthalpy**

substituent: molecule, product, bond dissociation enthalpy (eV)
acetyl: COCCCCC(C)=O, CO[CH]CCCC(C)=O + [H], 4.067
carbamoyl: COCCCCC(N)=O, CO[CH]CCCC(N)=O + [H], 4.085
methoxycarbonyl: COCCCCC(=O)OC, CO[CH]CCCC(=O)OC + [H], 4.090
ethyl: CCCCCCOC, CCCCC[CH]OC + [H], 4.100
mercapto: COCCCCS, CO[CH]CCCS + [H], 4.107
trifluoromethyl: COCCCCC(F)(F)F, CO[CH]CCCC(F)(F)F + [H], 4.112
methoxy: COCCCCOC, CO[CH]CCCOC + [H], 4.117
vinyl: C=CCCCCOC, C=CCCC[CH]OC + [H], 4.123
nitro: COCCCC[N+](=O)[O-], CO[CH]CCC[N+](=O)[O-] + [H], 4.126
tert-butyl: COCCCCC(C)(C)C, CO[CH]CCCC(C)(C)C + [H], 4.127
isopropyl: COCCCCC(C)C, CO[CH]CCCC(C)C + [H], 4.128
azidocarbonyl: COCCCCC(=O)N=[N+]=[N-], CO[CH]CCCC(=O)N=[N+]=[N-] + [H], 4.172

**Deprotonation enthalpy**

substituent: molecule, product, deprotonation enthalpy (eV)
nitro: O=C1CC([N+](=O)[O-])CN1, O=C1C[C-]([N+](=O)[O-])CN1, 14.880
formyl: O=CC1CNC(=O)C1, O=C[C-]1CNC(=O)C1, 15.343
acetyl: CC(=O)C1CNC(=O)C1, CC(=O)[C-]1CNC(=O)C1, 15.449
carboxy: O=C1CC(C(=O)O)CN1, O=C1C[C-](C(=O)O)CN1, 15.500
methylsulfonyl: CS(=O)(=O)C1CNC(=O)C1, CS(=O)(=O)[C-]1CNC(=O)C1, 15.565
methoxycarbonyl: COC(=O)C1CNC(=O)C1, COC(=O)[C-]1CNC(=O)C1, 15.634
carbamoyl: NC(=O)C1CNC(=O)C1, NC(=O)[C-]1CNC(=O)C1, 15.767
cyano: N#CC1CNC(=O)C1, N#C[C-]1CNC(=O)C1, 15.776

**Oxidation of the C(=O)-H group with hydrogen peroxide with OO**

substituent: molecule, product, reaction enthalpy (eV)
aminomethyl: NCCCOC=O, NCCCOC(=O)O + O, -3.531
oxiranyl: O=COCCC1CO1, O=C(O)OCCC1CO1 + O, -3.531
cyclopropyl: O=COCCC1CC1, O=C(O)OCCC1CC1 + O, -3.529
4-(trifluoromethyl)phenyl: O=COCCc1ccc(C(F)(F)F)cc1, O=C(O)OCCc1ccc(C(F)(F)F)cc1 + O, -3.529
ethynyl: C#CCCOC=O, C#CCCOC(=O)O + O, -3.528
cyclobutyl: O=COCCC1CCC1, O=C(O)OCCC1CCC1 + O, -3.528
bromo: O=COCCBr, O=C(O)OCCBr + O, -3.526
acetoxy: CC(=O)OCCOC=O, CC(=O)OCCOC(=O)O + O, -3.526
trifluoromethyl: O=COCCC(F)(F)F, O=C(O)OCCC(F)(F)F + O, -3.525
fluoro: O=COCCF, O=C(O)OCCF + O, -3.522
2-oxopropyl: CC(=O)CCCOC=O, CC(=O)CCCOC(=O)O + O, -3.499
hydroxymethyl: O=COCCCO, O=C(O)OCCCO + O, -3.482